Calculated enthalpies of isomers (isolated molecules, 298.15 K, from a machine-learned potential, ±0.4 kcal/mol)

C5H10O4S

isomer: relative enthalpy (kcal/mol)
- CS(=O)(=O)CCCC(=O)O: 0.0
- CO[C@@](O)(CS)CC(=O)O: 1.1
- CSC[C@@H](O)[C@H](O)C(=O)O: 1.4
- CS(=O)(=O)O[C@@H]1CCCO1: 16.7
- CS(=O)(=O)C[C@@H](C=O)CO: 24.9

C12H12F3NO

- OCC/C=C/C=N/c1ccc(C(F)(F)F)cc1: 0.0
- OCC/C=C\C=N\c1ccc(C(F)(F)F)cc1: 0.9
- OCC/C=C/C=N\c1ccc(C(F)(F)F)cc1: 2.4
- OCC/C=C\C=N/c1ccc(C(F)(F)F)cc1: 4.1